## Geometry of S[C@@H]1CCC[C@@H]1C1CC1, C8H14S, calculated (isolated molecules, Å, at the energy minimum)

23
S[C@@H]1CCC[C@@H]1C1CC1 C8H14S
H -2.57 -0.47 -0.95
H 2.13 -1.97 -0.63
C 2.26 0.14 -1.32
C 2.50 -0.99 -0.35
H 0.52 2.67 -0.07
C -0.58 -0.73 1.25
H -0.12 -0.15 2.06
H -2.40 0.22 1.98
C 1.47 0.06 -0.04
H 3.42 -0.99 0.21
H -0.83 1.04 -1.62
H -3.09 1.02 -0.17
C 0.01 -0.28 -0.09
C -2.30 0.26 -0.19
H 1.74 -0.09 -2.23
H 3.03 0.89 -1.41
H -0.37 -1.78 1.45
H 1.75 0.77 0.73
S -0.73 2.40 0.35
C -0.93 0.83 -0.56
C -2.09 -0.43 1.17
H -0.11 -1.09 -0.82
H -2.70 -1.33 1.24

Rotational constants (GHz): 2.037, 1.056, 0.826